Enthalpies of homolysis of Nc1cccc(NC(=O)CO)c1, computed (isolated molecules, 298.15 K, ±0.02 eV):

bond	radicals formed	enthalpy of homolysis (eV)
C-H	Nc1cc[c]c(NC(=O)CO)c1 + hydrogen atom ([H])	4.954
C-H	Nc1[c]c(NC(=O)CO)ccc1 + hydrogen atom ([H])	4.948
C-H	Nc1[c]ccc(NC(=O)CO)c1 + hydrogen atom ([H])	4.947
C-H	Nc1c[c]cc(NC(=O)CO)c1 + hydrogen atom ([H])	4.892
C-N	Nc1c[c]ccc1 + [NH]C(=O)CO	4.835
O-H	Nc1cccc(NC(=O)C[O])c1 + hydrogen atom ([H])	4.558
C-N	amino radical ([NH2]) + O=C(CO)Nc1c[c]ccc1	4.549
N-H	Nc1cccc([N]C(=O)CO)c1 + hydrogen atom ([H])	4.154
N-H	[NH]c1cccc(NC(=O)CO)c1 + hydrogen atom ([H])	3.990
C-O	[CH2]C(=O)Nc1cccc(N)c1 + hydroxyl radical ([OH])	3.965
C-N	[NH]c1cccc(N)c1 + O=[C]CO	3.737
C-C	Nc1cccc(N[C]=O)c1 + [CH2]O	3.704
C-H	Nc1cccc(NC(=O)[CH]O)c1 + hydrogen atom ([H])	3.653